## Reaction enthalpies from bond strengths, computed (isolated molecules, 298.15 K, bond dissociation enthalpies in kJ/mol, ±1.8 kJ/mol)

FC(Cl)CCl + CCl (chloromethane) → CC(F)(Cl)CCl + Cl (hydrogen chloride); broken C-H in FC(Cl)CCl 408.4, C-Cl in CCl (chloromethane) 349.7; formed C-C in CC(F)(Cl)CCl 384.5, H-Cl in Cl (hydrogen chloride) 431.1; ΔH 758.1 - 815.6 = -57.5 kJ/mol